Effects of one substituent (computed, gas phase, 298.15 K, from a machine-learned potential, ±0.02 eV)

Bond dissociation enthalpy

substituent: molecule; product; bond dissociation enthalpy (eV)
4-methylphenyl: CC(=O)NC=C=Cc1ccc(C)cc1; CC(=O)N[C]=C=Cc1ccc(C)cc1 + [H]; 3.731
formyl: CC(=O)NC=C=CC=O; CC(=O)N[C]=C=CC=O + [H]; 3.814
chloro: CC(=O)NC=C=CCl; CC(=O)N[C]=C=CCl + [H]; 3.878
H: C=C=CNC(C)=O; C=C=[C]NC(C)=O + [H]; 3.979
hydroxymethyl: CC(=O)NC=C=CCO; CC(=O)N[C]=C=CCO + [H]; 4.079

phenyl: CC(=O)OCC#CCc1ccccc1; CC(=O)OCC#C[CH]c1ccccc1 + [H]; 3.435
ethynyl: C#CCC#CCOC(C)=O; C#C[CH]C#CCOC(C)=O + [H]; 3.501
acetyl: CC(=O)CC#CCOC(C)=O; CC(=O)[CH]C#CCOC(C)=O + [H]; 3.642
chloro: CC(=O)OCC#CCCl; CC(=O)OCC#C[CH]Cl + [H]; 3.775
methylsulfonyl: CC(=O)OCC#CCS(C)(=O)=O; CC(=O)OCC#C[CH]S(C)(=O)=O + [H]; 3.966

Deprotonation enthalpy

substituent: molecule; product; deprotonation enthalpy (eV)
nitro: CC(=O)CSC[N+](=O)[O-]; CC(=O)CS[CH-][N+](=O)[O-]; 14.680
methylsulfonyl: CC(=O)CSCS(C)(=O)=O; CC(=O)CS[CH-]S(C)(=O)=O; 15.103
carboxy: CC(=O)CSCC(=O)O; CC(=O)CS[CH-]C(=O)O; 15.134
methoxycarbonyl: COC(=O)CSCC(C)=O; COC(=O)[CH-]SCC(C)=O; 15.232
carbamoyl: CC(=O)CSCC(N)=O; CC(=O)CS[CH-]C(N)=O; 15.405